Conformers, calculated (gas phase, atoms numbered as in the SMILES, hydrogens last, from a machine-learned potential, ±0.1 kcal/mol):

**CC(=O)CCC(=O)/N=C\C1CC1**

| conformer | shape | energy above the lowest (kcal/mol) |
| --- | --- | --- |
| 1 | C1-C2-C4-C5 159°; C2-C4-C5-C6 -64°; C4-C5-C6-O7 -11°; C5-C6-N8-C9 -99°; N8-C9-C10-C11 -146° | 0.00 |
| 2 | C1-C2-C4-C5 179°; C2-C4-C5-C6 62°; C4-C5-C6-O7 -157°; C5-C6-N8-C9 -128°; N8-C9-C10-C11 -146° | 2.28 |
| 3 | C1-C2-C4-C5 -148°; C2-C4-C5-C6 67°; C4-C5-C6-O7 -1°; C5-C6-N8-C9 117°; N8-C9-C10-C11 -24° | 4.12 |

**CC(=O)CCC(=O)/N=C\C1CCC1**

| conformer | shape | energy above the lowest (kcal/mol) |
| --- | --- | --- |
| 1 | C1-C2-C4-C5 162°; C2-C4-C5-C6 -65°; C4-C5-C6-O7 -14°; C5-C6-N8-C9 -106°; N8-C9-C10-C11 -126° | 0.00 |
| 2 | C1-C2-C4-C5 156°; C2-C4-C5-C6 -64°; C4-C5-C6-O7 -10°; C5-C6-N8-C9 -102°; N8-C9-C10-C11 -125° | 1.09 |
| 3 | C1-C2-C4-C5 -144°; C2-C4-C5-C6 67°; C4-C5-C6-O7 0°; C5-C6-N8-C9 123°; N8-C9-C10-C11 -26° | 1.32 |
| 4 | C1-C2-C4-C5 147°; C2-C4-C5-C6 -68°; C4-C5-C6-O7 0°; C5-C6-N8-C9 -123°; N8-C9-C10-C11 21° | 1.35 |
| 5 | C1-C2-C4-C5 177°; C2-C4-C5-C6 -179°; C4-C5-C6-O7 2°; C5-C6-N8-C9 -104°; N8-C9-C10-C11 -125° | 3.13 |

**CC(=O)CCC(=O)/N=C/[C@H]1CO1**

| conformer | shape | energy above the lowest (kcal/mol) |
| --- | --- | --- |
| 1 | C1-C2-C4-C5 -176°; C2-C4-C5-C6 61°; C4-C5-C6-O7 36°; C5-C6-N8-C9 116°; N8-C9-C10-C11 143° | 0.00 |
| 2 | C1-C2-C4-C5 176°; C2-C4-C5-C6 -61°; C4-C5-C6-O7 -34°; C5-C6-N8-C9 -110°; N8-C9-C10-C11 148° | 0.01 |
| 3 | C1-C2-C4-C5 180°; C2-C4-C5-C6 59°; C4-C5-C6-O7 -152°; C5-C6-N8-C9 -124°; N8-C9-C10-C11 151° | 1.51 |

**CC(=O)CCC(=O)/N=C\[C@H]1CO1**

| conformer | shape | energy above the lowest (kcal/mol) |
| --- | --- | --- |
| 1 | C1-C2-C4-C5 -166°; C2-C4-C5-C6 64°; C4-C5-C6-O7 14°; C5-C6-N8-C9 107°; N8-C9-C10-C11 139° | 0.00 |
| 2 | C1-C2-C4-C5 168°; C2-C4-C5-C6 -64°; C4-C5-C6-O7 -20°; C5-C6-N8-C9 -110°; N8-C9-C10-C11 141° | 0.44 |
| 3 | C1-C2-C4-C5 169°; C2-C4-C5-C6 -64°; C4-C5-C6-O7 -23°; C5-C6-N8-C9 -111°; N8-C9-C10-C11 137° | 0.44 |
| 4 | C1-C2-C4-C5 178°; C2-C4-C5-C6 62°; C4-C5-C6-O7 -161°; C5-C6-N8-C9 -125°; N8-C9-C10-C11 139° | 2.44 |

**CC(=O)CCC(=O)/N=C/O**

| conformer | shape | energy above the lowest (kcal/mol) |
| --- | --- | --- |
| 1 | C1-C2-C4-C5 -174°; C2-C4-C5-C6 62°; C4-C5-C6-O7 27°; C5-C6-N8-C9 134°; N8-C9-O10-H19 -2° | 0.00 |
| 2 | C1-C2-C4-C5 150°; C2-C4-C5-C6 -67°; C4-C5-C6-O7 1°; C5-C6-N8-C9 153°; N8-C9-O10-H19 -2° | 0.65 |
| 3 | C1-C2-C4-C5 -173°; C2-C4-C5-C6 -179°; C4-C5-C6-O7 -1°; C5-C6-N8-C9 -151°; N8-C9-O10-H19 2° | 1.56 |
| 4 | C1-C2-C4-C5 -180°; C2-C4-C5-C6 -180°; C4-C5-C6-O7 0°; C5-C6-N8-C9 -180°; N8-C9-O10-H19 0° | 1.82 |

**CC(=O)CCC(=O)/N=C\O**

| conformer | shape | energy above the lowest (kcal/mol) |
| --- | --- | --- |
| 1 | C1-C2-C4-C5 -161°; C2-C4-C5-C6 66°; C4-C5-C6-O7 6°; C5-C6-N8-C9 178°; N8-C9-O10-H19 1°; hydrogen bond O10-H···O7 1.64 Å | 0.00 |
| 2 | C1-C2-C4-C5 -167°; C2-C4-C5-C6 67°; C4-C5-C6-O7 9°; C5-C6-N8-C9 177°; N8-C9-O10-H19 1°; hydrogen bond O10-H···O7 1.64 Å | 0.02 |
| 3 | C1-C2-C4-C5 -174°; C2-C4-C5-C6 57°; C4-C5-C6-O7 -153°; C5-C6-N8-C9 -179°; N8-C9-O10-H19 -1°; hydrogen bond O10-H···O7 1.62 Å | 0.88 |
| 4 | C1-C2-C4-C5 179°; C2-C4-C5-C6 180°; C4-C5-C6-O7 0°; C5-C6-N8-C9 180°; N8-C9-O10-H19 0°; hydrogen bond O10-H···O7 1.64 Å | 1.22 |